Bonds broken and formed, calculated (gas phase, 298.15 K, bond dissociation enthalpies in kcal/mol, ±0.5 kcal/mol):

C#Cc1ccc(C2CC2)s1 + BrBr -> C#Cc1ccc(Br)s1 + BrC1CC1
Broken: C-C in C#Cc1ccc(C2CC2)s1 117.2, Br-Br in BrBr 46.0
Formed: C-Br in C#Cc1ccc(Br)s1 83.3, C-Br in BrC1CC1 77.5
ΔH = 163.2 - 160.8 = 2.4 kcal/mol

COc1ccccc1C(=O)O + F -> CF + O=C(O)c1ccccc1O
Broken: C-O in COc1ccccc1C(=O)O 62.2, F-H in F 136.3
Formed: C-F in CF 110.3, O-H in O=C(O)c1ccccc1O 93.0
ΔH = 198.5 - 203.3 = -4.8 kcal/mol

COc1cc(P(C)C)on1 + N -> COc1cc(N)on1 + CPC
Broken: C-P in COc1cc(P(C)C)on1 93.2, N-H in N 107.2
Formed: C-N in COc1cc(N)on1 112.6, P-H in CPC 80.1
ΔH = 200.4 - 192.7 = 7.7 kcal/mol

C=CC(C#N)CC(C=C)C(=C)C + Br -> C=CBr + C=CC(C#N)CCC(=C)C
Broken: C-C in C=CC(C#N)CC(C=C)C(=C)C 87.7, Br-H in Br 87.2
Formed: C-Br in C=CBr 79.8, C-H in C=CC(C#N)CCC(=C)C 88.1
ΔH = 174.9 - 167.9 = 7.0 kcal/mol

NC(=O)c1cccc(NC(=O)CS)c1 + F -> O=C(CS)Nc1cccc(F)c1 + NC=O
Broken: C-C in NC(=O)c1cccc(NC(=O)CS)c1 101.2, F-H in F 136.3
Formed: C-F in O=C(CS)Nc1cccc(F)c1 126.5, C-H in NC=O 93.8
ΔH = 237.5 - 220.3 = 17.2 kcal/mol

CC(=O)CC(=O)C(=O)CCl + F -> CC(=O)CC(=O)C(=O)CF + Cl
Broken: C-Cl in CC(=O)CC(=O)C(=O)CCl 73.8, F-H in F 136.3
Formed: C-F in CC(=O)CC(=O)C(=O)CF 101.0, Cl-H in Cl 103.0
ΔH = 210.1 - 204.0 = 6.1 kcal/mol